## Deprotonation enthalpies, computed (gas phase, 298.15 K, machine-learned potential, ±0.6 kcal/mol)

### CSc1cccc(C(=O)C[N+](=O)[O-])c1

ion formed	atom	deprotonation enthalpy (kcal/mol)
CSc1cccc(C(=O)[CH-][N+](=O)[O-])c1	C	329.8

### CSc1cccc(C(=O)Cc2ccccc2)c1

ion formed	atom	deprotonation enthalpy (kcal/mol)
CSc1cccc(C(=O)[CH-]c2ccccc2)c1	C	344.2